# Bond strengths of O=CC=CC1CC1 (calculated, isolated molecules, 298.15 K, from a machine-learned potential, ±0.4 kcal/mol)

bond	radicals formed	bond dissociation enthalpy (kcal/mol)
C-C	[CH]=CC=O + [CH]1CC1	112.5
C-H	O=C[C]=CC1CC1 + hydrogen atom ([H])	110.6
C-H	O=CC=CC1[CH]C1 + hydrogen atom ([H])	108.1
C-H	O=CC=[C]C1CC1 + hydrogen atom ([H])	107.5
C-C	formyl radical ([CH]=O) + [CH]=CC1CC1	97.9
C-H	O=CC=C[C]1CC1 + hydrogen atom ([H])	92.4
C-H	O=[C]C=CC1CC1 + hydrogen atom ([H])	90.3